Computed reaction thermochemistry (gas phase, 298.15 K, machine-learned potential, ±0.6 kcal/mol):

reaction: type, ΔH (kcal/mol), Gibbs energy of reaction (kcal/mol)
- Nc1cnc(F)nc1 + O[N+](=O)[O-] → Nc1cnc(F)nc1[N+](=O)[O-] + O: nitration of the aromatic ring with nitric acid, -27.5, -25.9
- Nc1cnc(F)nc1 + ClCl → Nc1cnc(F)nc1Cl + Cl: chlorination of the aromatic ring, -31.5, -30.7